Conformers (computed, isolated molecules, atoms numbered as in the SMILES, hydrogens last, ±0.4 kJ/mol)

NN[C@@H]1CN[C@]2(OC(=O)[C@@H]3CCCCNC3)CCC[C@H]2C1:

conformer: shape, ΔE (kJ/mol)
- 1: H22-N1-N2-C3 29°; N1-N2-C3-C4 -161°; N5-C6-O7-C8 -57°; C6-O7-C8-O9 -1°; O7-C8-C10-C11 -70°; N2 on C3 axial; O7 on C6 axial; C17 on C6 equatorial; C19 on C20 equatorial; hydrogen bond N5-H···O9 2.25 Å, 0.00
- 2: H22-N1-N2-C3 -91°; N1-N2-C3-C4 175°; N5-C6-O7-C8 -58°; C6-O7-C8-O9 1°; O7-C8-C10-C11 69°; N2 on C3 axial; O7 on C6 axial; C17 on C6 equatorial; C19 on C20 equatorial; hydrogen bond N5-H···O9 2.26 Å, 7.01
- 3: H22-N1-N2-C3 -150°; N1-N2-C3-C4 -63°; N5-C6-O7-C8 -59°; C6-O7-C8-O9 1°; O7-C8-C10-C11 48°; N2 on C3 axial; O7 on C6 axial; C17 on C6 equatorial; C19 on C20 equatorial; hydrogen bond N5-H···O9 2.27 Å, 9.47
- 4: H22-N1-N2-C3 88°; N1-N2-C3-C4 -66°; N5-C6-O7-C8 -59°; C6-O7-C8-O9 3°; O7-C8-C10-C11 -167°; N2 on C3 axial; O7 on C6 axial; C17 on C6 equatorial; C19 on C20 equatorial; hydrogen bond N5-H···O9 2.25 Å, 12.92

COc1cnc(N(CF)COc2ccccc2)c(C=O)c1C#N:

- 1: C1-O2-C3-C4 -2°; N5-C6-N7-C8 123°; C6-N7-C8-F9 -79°; C6-N7-C10-O11 -148°; N7-C10-O11-C12 72°, 0.00
- 2: C1-O2-C3-C4 1°; N5-C6-N7-C8 24°; C6-N7-C8-F9 81°; C6-N7-C10-O11 88°; N7-C10-O11-C12 178°, 8.67
- 3: C1-O2-C3-C4 -1°; N5-C6-N7-C8 -12°; C6-N7-C8-F9 82°; C6-N7-C10-O11 114°; N7-C10-O11-C12 73°, 10.53
- 4: C1-O2-C3-C4 0°; N5-C6-N7-C8 24°; C6-N7-C8-F9 144°; C6-N7-C10-O11 68°; N7-C10-O11-C12 177°, 10.61
- 5: C1-O2-C3-C4 -1°; N5-C6-N7-C8 140°; C6-N7-C8-F9 114°; C6-N7-C10-O11 86°; N7-C10-O11-C12 -161°, 12.05

C[Si](C)(C)[C@@H]1CCCCCS1:

- 1: C1-Si2-C5-C6 -45°, 0.00
- 2: C1-Si2-C5-C6 -52°, 6.79
- 3: C1-Si2-C5-C6 -168°, 10.21

CC(=O)N[C@@H]1C=C(CC(=O)O)C1:

- 1: C1-C2-N4-C5 -177°; C2-N4-C5-C6 -153°; C6-C7-C8-C9 -120°; C7-C8-C9-O10 7°; C8-C9-O11-H21 -179°, 0.00
- 2: C1-C2-N4-C5 -173°; C2-N4-C5-C6 -164°; C6-C7-C8-C9 -121°; C7-C8-C9-O10 7°; C8-C9-O11-H21 -179°, 0.28
- 3: C1-C2-N4-C5 -175°; C2-N4-C5-C6 -172°; C6-C7-C8-C9 116°; C7-C8-C9-O10 -7°; C8-C9-O11-H21 179°, 2.98
- 4: C1-C2-N4-C5 -174°; C2-N4-C5-C6 -164°; C6-C7-C8-C9 -128°; C7-C8-C9-O10 -122°; C8-C9-O11-H21 180°, 4.36
- 5: C1-C2-N4-C5 -175°; C2-N4-C5-C6 -171°; C6-C7-C8-C9 111°; C7-C8-C9-O10 -112°; C8-C9-O11-H21 -179°, 4.38